Vibrations, computed (isolated molecules, harmonic):

**NS(=O)(=O)c1ccc(NCc2nn[nH]n2)c2nccnc12, C10H10N8O2S**

Vibrational wavenumbers, cm⁻¹: 18, 27, 38, 63, 79, 123, 133, 167, 184, 191, 243, 263, 286, 305, 343, 358, 395, 444, 462, 470, 476, 494, 510, 524, 543, 590, 614, 632, 641, 653, 678, 696, 724, 740, 748, 814, 838, 850, 857, 883, 883, 980, 982, 989, 999, 1038, 1043, 1061, 1069, 1120, 1137, 1146, 1187, 1191, 1207, 1220, 1243, 1255, 1267, 1285, 1343, 1364, 1391, 1402, 1407, 1418, 1430, 1480, 1490, 1492, 1518, 1540, 1570, 1595, 1601, 1626, 1647, 3068, 3125, 3174, 3190, 3202, 3214, 3498, 3607, 3624, 3655
Zero-point energy: 592.6 kJ/mol
Entropy at 298.15 K (vibrations below 60 cm^-1 counted as 60): 556.9 J/(mol K)
Rotational constants (GHz): 0.484, 0.182, 0.149

**C[Si](C)(C)c1ccccc1[C@H](N)[C@@H](O)Sc1ccc(Cl)cc1, C17H22ClNOSSi**

Vibrational wavenumbers, cm⁻¹: 15, 27, 38, 56, 61, 75, 88, 103, 124, 137, 147, 157, 172, 196, 202, 212, 213, 218, 236, 251, 258, 278, 311, 323, 339, 347, 356, 376, 392, 421, 435, 465, 516, 542, 557, 607, 629, 637, 680, 684, 698, 700, 707, 711, 732, 746, 757, 763, 771, 785, 796, 828, 845, 848, 862, 864, 871, 889, 905, 942, 971, 981, 990, 1010, 1034, 1058, 1069, 1094, 1107, 1113, 1113, 1128, 1151, 1182, 1192, 1198, 1230, 1254, 1284, 1286, 1288, 1292, 1295, 1302, 1318, 1324, 1353, 1400, 1414, 1459, 1461, 1464, 1468, 1470, 1473, 1474, 1481, 1510, 1513, 1601, 1610, 1621, 1635, 1644, 3020, 3023, 3026, 3071, 3099, 3101, 3102, 3107, 3110, 3114, 3114, 3175, 3182, 3186, 3192, 3202, 3203, 3211, 3215, 3502, 3535, 3599
Zero-point energy: 929.0 kJ/mol
Entropy at 298.15 K (vibrations below 60 cm^-1 counted as 60): 682.2 J/(mol K)
Rotational constants (GHz): 0.344, 0.136, 0.120

**CS(=O)(=O)c1cnoc1C(=O)Oc1nccnn1, C8H6N4O5S**

Vibrational wavenumbers, cm⁻¹: 17, 37, 40, 54, 82, 123, 140, 161, 196, 212, 234, 258, 288, 330, 352, 393, 445, 472, 494, 511, 533, 571, 623, 639, 658, 669, 772, 786, 793, 860, 874, 912, 922, 928, 945, 980, 987, 1007, 1031, 1067, 1086, 1112, 1156, 1181, 1196, 1221, 1298, 1316, 1353, 1361, 1388, 1394, 1449, 1456, 1471, 1496, 1570, 1600, 1635, 1815, 3062, 3166, 3188, 3194, 3219, 3269
Zero-point energy: 407.0 kJ/mol
Entropy at 298.15 K (vibrations below 60 cm^-1 counted as 60): 530.4 J/(mol K)
Rotational constants (GHz): 0.865, 0.210, 0.187